Computed reaction enthalpies from bond strengths (gas phase, 298.15 K, bond dissociation enthalpies in kJ/mol, ±3 kJ/mol):

CC(C)C(=O)CCC(=O)c1ccc([N+](=O)[O-])cc1 + [H][H] (hydrogen) -> C (methane) + CCC(=O)CCC(=O)c1ccc([N+](=O)[O-])cc1
Broken: C-C in CC(C)C(=O)CCC(=O)c1ccc([N+](=O)[O-])cc1 337.0, H-H in [H][H] (hydrogen) 435.4
Formed: C-H in C (methane) 438.0, C-H in CCC(=O)CCC(=O)c1ccc([N+](=O)[O-])cc1 383.7
ΔH = 772.4 - 821.7 = -49.3 kJ/mol

CCC(=O)CCC(=O)c1ccc(C)cc1 + F (hydrogen fluoride) -> CCF + Cc1ccc(C(=O)CCC=O)cc1
Broken: C-C in CCC(=O)CCC(=O)c1ccc(C)cc1 357.3, F-H in F (hydrogen fluoride) 570.3
Formed: C-F in CCF 473.2, C-H in Cc1ccc(C(=O)CCC=O)cc1 376.7
ΔH = 927.6 - 849.9 = 77.7 kJ/mol